## Calculated bonds broken and formed (isolated molecules, 298.15 K, bond dissociation enthalpies in kJ/mol, machine-learned potential, ±2 kJ/mol)

CN(C)c1nc([N+](=O)[O-])co1 + Cl (hydrogen chloride) -> O=[N+]([O-])c1coc(Cl)n1 + CNC (dimethylamine)
Broken: C-N in CN(C)c1nc([N+](=O)[O-])co1 467, Cl-H in Cl (hydrogen chloride) 431
Formed: C-Cl in O=[N+]([O-])c1coc(Cl)n1 418, N-H in CNC (dimethylamine) 393
ΔH = 898 - 811 = 87 kJ/mol